Conformers, calculated (gas phase, atoms numbered as in the SMILES, hydrogens last, from a machine-learned potential, ±0.1 kcal/mol)

**C=C[C@H](c1ccccc1)[C@]1(OC)C[C@@](SC)(C(C)C)OCN1**

conformer: shape | energy above the lowest (kcal/mol)
- 1: C1-C2-C3-C4 -122°; C2-C3-C4-C5 28°; C2-C3-C10-O11 -171°; C3-C10-O11-C12 56°; C13-C14-S15-C16 -175° | 0.00
- 2: C1-C2-C3-C4 -124°; C2-C3-C4-C5 -137°; C2-C3-C10-O11 -179°; C3-C10-O11-C12 53°; C13-C14-S15-C16 -151°; C3 on C10 equatorial; O11 on C10 axial; S15 on C14 equatorial; C17 on C14 axial | 1.09
- 3: C1-C2-C3-C4 -116°; C2-C3-C4-C5 -57°; C2-C3-C10-O11 53°; C3-C10-O11-C12 164°; C13-C14-S15-C16 69°; C3 on C10 axial; O11 on C10 equatorial; S15 on C14 axial; C17 on C14 equatorial | 1.29
- 4: C1-C2-C3-C4 -102°; C2-C3-C4-C5 129°; C2-C3-C10-O11 -51°; C3-C10-O11-C12 -53°; C13-C14-S15-C16 179° | 1.51
- 5: C1-C2-C3-C4 -17°; C2-C3-C4-C5 125°; C2-C3-C10-O11 175°; C3-C10-O11-C12 71°; C13-C14-S15-C16 35°; C3 on C10 equatorial; O11 on C10 axial; S15 on C14 equatorial; C17 on C14 axial | 3.56

**C=C[C@H](c1ccccc1)[C@@]1(OC)C[C@@](SC)(C(C)C)OCN1**

- 1: C1-C2-C3-C4 -23°; C2-C3-C4-C5 -45°; C2-C3-C10-O11 -54°; C3-C10-O11-C12 -61°; C13-C14-S15-C16 175°; C3 on C10 equatorial; O11 on C10 axial; S15 on C14 axial; C17 on C14 equatorial | 0.00
- 2: C1-C2-C3-C4 -106°; C2-C3-C4-C5 -38°; C2-C3-C10-O11 -54°; C3-C10-O11-C12 -61°; C13-C14-S15-C16 27°; C3 on C10 equatorial; O11 on C10 axial; S15 on C14 axial; C17 on C14 equatorial | 2.36
- 3: C1-C2-C3-C4 -103°; C2-C3-C4-C5 -38°; C2-C3-C10-O11 -56°; C3-C10-O11-C12 -58°; C13-C14-S15-C16 51° | 7.74

**O=C(N[C@H]1CCCN1)[C@H]1Cc2cnoc2CS1**

- 1: O1-C2-N3-C4 -2°; C2-N3-C4-C5 -169°; O1-C2-C9-C10 37°; hydrogen bond N8-H···O1 2.29 Å | 0.00
- 2: O1-C2-N3-C4 -5°; C2-N3-C4-C5 79°; O1-C2-C9-C10 15° | 1.63
- 3: O1-C2-N3-C4 1°; C2-N3-C4-C5 81°; O1-C2-C9-C10 31° | 2.68
- 4: O1-C2-N3-C4 -3°; C2-N3-C4-C5 78°; O1-C2-C9-C10 17° | 2.79

**O=C(N[C@H]1CCCN1)[C@@H]1Cc2cnoc2CS1**

- 1: O1-C2-N3-C4 -3°; C2-N3-C4-C5 74°; O1-C2-C9-C10 -33° | 0.00
- 2: O1-C2-N3-C4 -10°; C2-N3-C4-C5 171°; O1-C2-C9-C10 -35° | 1.44
- 3: O1-C2-N3-C4 -2°; C2-N3-C4-C5 77°; O1-C2-C9-C10 -13° | 1.59
- 4: O1-C2-N3-C4 1°; C2-N3-C4-C5 74°; O1-C2-C9-C10 -32° | 2.11
- 5: O1-C2-N3-C4 -6°; C2-N3-C4-C5 78°; O1-C2-C9-C10 -94° | 2.68

**CP(C)[C@H]1CCCC[C@H]1NN**

- 1: C1-P2-C4-C5 68°; C8-C9-N10-N11 -153°; C9-N10-N11-H29 -84°; P2 on C4 equatorial; N10 on C9 axial | 0.00
- 2: C1-P2-C4-C5 83°; C8-C9-N10-N11 -59°; C9-N10-N11-H29 -84°; P2 on C4 equatorial; N10 on C9 axial | 0.89
- 3: C1-P2-C4-C5 -31°; C8-C9-N10-N11 179°; C9-N10-N11-H29 151°; P2 on C4 axial; N10 on C9 equatorial | 1.57
- 4: C1-P2-C4-C5 66°; C8-C9-N10-N11 77°; C9-N10-N11-H29 89°; P2 on C4 equatorial; N10 on C9 axial | 2.08
- 5: C1-P2-C4-C5 152°; C8-C9-N10-N11 -70°; C9-N10-N11-H29 -29°; P2 on C4 axial; N10 on C9 equatorial | 3.55

**CP(C)[C@H]1CCCC[C@@H]1NN**

- 1: C1-P2-C4-C5 -41°; C8-C9-N10-N11 72°; C9-N10-N11-H29 31°; P2 on C4 equatorial; N10 on C9 equatorial | 0.00
- 2: C1-P2-C4-C5 -39°; C8-C9-N10-N11 73°; C9-N10-N11-H29 91°; P2 on C4 equatorial; N10 on C9 equatorial | 0.10
- 3: C1-P2-C4-C5 41°; C8-C9-N10-N11 67°; C9-N10-N11-H29 -86°; P2 on C4 equatorial; N10 on C9 equatorial | 0.79
- 4: C1-P2-C4-C5 165°; C8-C9-N10-N11 165°; C9-N10-N11-H29 -85°; P2 on C4 axial; N10 on C9 axial | 1.09
- 5: C1-P2-C4-C5 166°; C8-C9-N10-N11 70°; C9-N10-N11-H29 85°; P2 on C4 axial; N10 on C9 axial | 1.54